**Calculated conformers (isolated molecules, atoms numbered as in the SMILES, hydrogens last, from a machine-learned potential, ±0.4 kJ/mol)**

**COCc1nn[nH]c1N**

conformer: shape | energy above the lowest (kJ/mol)
- 1: C1-O2-C3-C4 72°; O2-C3-C4-N5 -137°; N7-C8-N9-H16 164° | 0.00
- 2: C1-O2-C3-C4 -179°; O2-C3-C4-N5 -156°; N7-C8-N9-H16 168°; hydrogen bond N9-H···O2 2.21 Å | 0.38
- 3: C1-O2-C3-C4 -67°; O2-C3-C4-N5 -86°; N7-C8-N9-H16 175° | 11.03

**COCc1nnc(CSc2cccc(N)c2C(=O)OC)n1C(N)=O**

- 1: C1-O2-C3-C4 -67°; O2-C3-C4-N5 113°; N6-C7-C8-S9 -114°; C7-C8-S9-C10 52°; C8-S9-C10-C11 51°; hydrogen bond N15-H···O18 2.06 Å; hydrogen bond N23-H···O2 1.87 Å | 0.00
- 2: C1-O2-C3-C4 -74°; O2-C3-C4-N5 113°; N6-C7-C8-S9 -80°; C7-C8-S9-C10 -67°; C8-S9-C10-C11 -73°; hydrogen bond N15-H···O18 2.04 Å; hydrogen bond N23-H···O2 1.87 Å | 8.08
- 3: C1-O2-C3-C4 67°; O2-C3-C4-N5 -113°; N6-C7-C8-S9 20°; C7-C8-S9-C10 68°; C8-S9-C10-C11 -94°; hydrogen bond N15-H···O18 2.11 Å; hydrogen bond N23-H···O2 1.87 Å | 22.41
- 4: C1-O2-C3-C4 -78°; O2-C3-C4-N5 -92°; N6-C7-C8-S9 95°; C7-C8-S9-C10 -58°; C8-S9-C10-C11 -79°; hydrogen bond N23-H···O18 2.20 Å | 29.21
- 5: C1-O2-C3-C4 175°; O2-C3-C4-N5 -112°; N6-C7-C8-S9 -91°; C7-C8-S9-C10 172°; C8-S9-C10-C11 14°; hydrogen bond N15-H···O18 1.92 Å; hydrogen bond N23-H···O2 1.85 Å | 30.59